# Calculated enthalpies of isomers of C6H9NO2 (gas phase, 298.15 K, ±1.7 kJ/mol)

isomer,ΔH relative to the lowest isomer listed (kJ/mol)
C[C@@H](CC#N)CC(=O)O,0
NC(=O)C/C=C/CC=O,77
CC(=O)C/N=C/CC=O,154
C#CC[C@@H](O)CC(N)=O,156
C=C(C)/C=N/OC(C)=O,222
C=C/C=N/OC(=O)CC,238
C=CC/C=N/OC(C)=O,251
C=NOC(=O)CC(=C)C,260
CC(=O)O/N=C\C1CC1,269
C=CCCC(=O)ON=C,271
C=NOC(=O)CC1CC1,298
C#CC[C@@H](C)C[N+](=O)[O-],462